# Conformers, calculated (gas phase, atoms numbered as in the SMILES, hydrogens last, machine-learned potential, ±0.4 kJ/mol)

## C=Cc1cscc1OC(C)=O

| conformer | shape | ΔE (kJ/mol) |
| --- | --- | --- |
| 1 | C1-C2-C3-C4 178°; C6-C7-O8-C9 7°; C7-O8-C9-C10 179° | 0.00 |
| 2 | C1-C2-C3-C4 4°; C6-C7-O8-C9 -4°; C7-O8-C9-C10 178° | 0.19 |
| 3 | C1-C2-C3-C4 161°; C6-C7-O8-C9 101°; C7-O8-C9-C10 178° | 2.44 |
| 4 | C1-C2-C3-C4 1°; C6-C7-O8-C9 105°; C7-O8-C9-C10 180° | 3.82 |
| 5 | C1-C2-C3-C4 167°; C6-C7-O8-C9 102°; C7-O8-C9-C10 -6° | 12.41 |

## CSc1c(O)cccc1Nc1nc(NN)ns1

| conformer | shape | ΔE (kJ/mol) |
| --- | --- | --- |
| 1 | C1-S2-C3-C4 99°; C3-C4-O5-H21 3°; C8-C9-N10-C11 -29°; C9-N10-C11-N12 -175°; N12-C13-N14-N15 -165° | 0.00 |
| 2 | C1-S2-C3-C4 92°; C3-C4-O5-H21 5°; C8-C9-N10-C11 -2°; C9-N10-C11-N12 -1°; N12-C13-N14-N15 165° | 2.30 |
| 3 | C1-S2-C3-C4 -93°; C3-C4-O5-H21 -5°; C8-C9-N10-C11 7°; C9-N10-C11-N12 -1°; N12-C13-N14-N15 -165° | 2.33 |
| 4 | C1-S2-C3-C4 -98°; C3-C4-O5-H21 -3°; C8-C9-N10-C11 27°; C9-N10-C11-N12 175°; N12-C13-N14-N15 -23° | 8.11 |

## C#CCOC=C

| conformer | shape | ΔE (kJ/mol) |
| --- | --- | --- |
| 1 | C2-C3-O4-C5 74°; C3-O4-C5-C6 -3° | 0.00 |
| 2 | C2-C3-O4-C5 180°; C3-O4-C5-C6 0° | 0.65 |
| 3 | C2-C3-O4-C5 -66°; C3-O4-C5-C6 -171° | 6.83 |
| 4 | C2-C3-O4-C5 178°; C3-O4-C5-C6 170° | 11.23 |

## CC(=O)Nc1ccc(Cc2ccccc2)nn1

| conformer | shape | ΔE (kJ/mol) |
| --- | --- | --- |
| 1 | C1-C2-N4-C5 177°; C2-N4-C5-C6 1°; C7-C8-C9-C10 -63°; C8-C9-C10-C11 -64° | 0.00 |
| 2 | C1-C2-N4-C5 177°; C2-N4-C5-C6 3°; C7-C8-C9-C10 65°; C8-C9-C10-C11 67° | 0.04 |
| 3 | C1-C2-N4-C5 -179°; C2-N4-C5-C6 0°; C7-C8-C9-C10 69°; C8-C9-C10-C11 -116° | 0.06 |
| 4 | C1-C2-N4-C5 -178°; C2-N4-C5-C6 -1°; C7-C8-C9-C10 68°; C8-C9-C10-C11 -122° | 0.10 |
| 5 | C1-C2-N4-C5 178°; C2-N4-C5-C6 0°; C7-C8-C9-C10 76°; C8-C9-C10-C11 -111° | 0.12 |

## CC(=O)N[C@@H]1CCCO[C@@H]([C@@H](C)O)[C@@H](C)C1

| conformer | shape | ΔE (kJ/mol) |
| --- | --- | --- |
| 1 | C1-C2-N4-C5 177°; C2-N4-C5-C6 -78°; O9-C10-C11-C12 -175°; C10-C11-O13-H33 57° | 0.00 |
| 2 | C1-C2-N4-C5 179°; C2-N4-C5-C6 -82°; O9-C10-C11-C12 -176°; C10-C11-O13-H33 57° | 0.15 |
| 3 | C1-C2-N4-C5 177°; C2-N4-C5-C6 -79°; O9-C10-C11-C12 -79°; C10-C11-O13-H33 -41°; hydrogen bond O13-H···O9 2.10 Å | 3.29 |
| 4 | C1-C2-N4-C5 12°; C2-N4-C5-C6 -146°; O9-C10-C11-C12 -175°; C10-C11-O13-H33 58° | 9.72 |
| 5 | C1-C2-N4-C5 -180°; C2-N4-C5-C6 -80°; O9-C10-C11-C12 -65°; C10-C11-O13-H33 -57° | 10.21 |

## CC(=O)N[C@@H]1CCCO[C@@H]([C@H](C)O)[C@@H](C)C1

| conformer | shape | ΔE (kJ/mol) |
| --- | --- | --- |
| 1 | C1-C2-N4-C5 179°; C2-N4-C5-C6 -71°; O9-C10-C11-C12 64°; C10-C11-O13-H33 50°; hydrogen bond O13-H···O9 2.20 Å | 0.00 |
| 2 | C1-C2-N4-C5 180°; C2-N4-C5-C6 57°; O9-C10-C11-C12 64°; C10-C11-O13-H33 49°; hydrogen bond O13-H···O9 2.19 Å | 4.79 |
| 3 | C1-C2-N4-C5 179°; C2-N4-C5-C6 -157°; O9-C10-C11-C12 64°; C10-C11-O13-H33 50°; hydrogen bond O13-H···O9 2.21 Å | 5.84 |
| 4 | C1-C2-N4-C5 -176°; C2-N4-C5-C6 -161°; O9-C10-C11-C12 172°; C10-C11-O13-H33 -42°; hydrogen bond O13-H···O9 2.17 Å | 8.32 |
| 5 | C1-C2-N4-C5 -177°; C2-N4-C5-C6 -159°; O9-C10-C11-C12 -61°; C10-C11-O13-H33 173° | 9.05 |